Conformers (calculated, isolated molecules, atoms numbered as in the SMILES, hydrogens last, from a machine-learned potential, ±0.4 kJ/mol)

C=C[C@@H](C[C@@H](C=C)C(N)=O)[S@@](C)=O

conformer	shape	relative energy (kJ/mol)
1	C1-C2-C3-C4 129°; C2-C3-C4-C5 -157°; C3-C4-C5-C6 89°; C4-C5-C6-C7 -109°; C4-C5-C8-N9 86°; hydrogen bond N9-H···O13 2.11 Å	0.0
2	C1-C2-C3-C4 122°; C2-C3-C4-C5 -96°; C3-C4-C5-C6 179°; C4-C5-C6-C7 -122°; C4-C5-C8-N9 -32°; hydrogen bond N9-H···O13 2.06 Å	3.4
3	C1-C2-C3-C4 125°; C2-C3-C4-C5 75°; C3-C4-C5-C6 173°; C4-C5-C6-C7 -115°; C4-C5-C8-N9 113°; hydrogen bond N9-H···O13 2.02 Å	6.7
4	C1-C2-C3-C4 -1°; C2-C3-C4-C5 -178°; C3-C4-C5-C6 62°; C4-C5-C6-C7 -122°; C4-C5-C8-N9 -155°	10.2
5	C1-C2-C3-C4 -4°; C2-C3-C4-C5 -77°; C3-C4-C5-C6 168°; C4-C5-C6-C7 -119°; C4-C5-C8-N9 168°	12.6

C=C[C@H](C[C@@H](C=C)[S@](C)=O)C1CC1

conformer	shape	relative energy (kJ/mol)
1	C1-C2-C3-C4 -117°; C2-C3-C4-C5 -177°; C3-C4-C5-C6 164°; C4-C5-C6-C7 -126°; C4-C5-S8-C9 166°	0.0
2	C1-C2-C3-C4 120°; C2-C3-C4-C5 59°; C3-C4-C5-C6 60°; C4-C5-C6-C7 -127°; C4-C5-S8-C9 165°	1.0
3	C1-C2-C3-C4 -120°; C2-C3-C4-C5 64°; C3-C4-C5-C6 71°; C4-C5-C6-C7 -152°; C4-C5-S8-C9 -75°	4.8
4	C1-C2-C3-C4 -118°; C2-C3-C4-C5 -72°; C3-C4-C5-C6 75°; C4-C5-C6-C7 -134°; C4-C5-S8-C9 163°	6.1
5	C1-C2-C3-C4 127°; C2-C3-C4-C5 -55°; C3-C4-C5-C6 110°; C4-C5-C6-C7 -122°; C4-C5-S8-C9 168°	6.8

C=C[C@H](C[C@@H](C=C)[S@@](C)=O)C1CC1

conformer	shape	relative energy (kJ/mol)
1	C1-C2-C3-C4 -120°; C2-C3-C4-C5 64°; C3-C4-C5-C6 77°; C4-C5-C6-C7 8°; C4-C5-S8-C9 -60°	0.0
2	C1-C2-C3-C4 -116°; C2-C3-C4-C5 -179°; C3-C4-C5-C6 175°; C4-C5-C6-C7 -121°; C4-C5-S8-C9 179°	0.5
3	C1-C2-C3-C4 -117°; C2-C3-C4-C5 66°; C3-C4-C5-C6 66°; C4-C5-C6-C7 -122°; C4-C5-S8-C9 178°	3.2
4	C1-C2-C3-C4 -124°; C2-C3-C4-C5 64°; C3-C4-C5-C6 75°; C4-C5-C6-C7 -141°; C4-C5-S8-C9 -65°	3.5
5	C1-C2-C3-C4 -117°; C2-C3-C4-C5 180°; C3-C4-C5-C6 167°; C4-C5-C6-C7 -150°; C4-C5-S8-C9 -61°	6.3

C=C[C@@H](C[C@@H](C=C)C1CC1)[S@@](C)=O

conformer	shape	relative energy (kJ/mol)
1	C1-C2-C3-C4 -34°; C2-C3-C4-C5 -160°; C3-C4-C5-C6 64°; C4-C5-C6-C7 -113°; C4-C5-C8-C9 154°	0.0
2	C1-C2-C3-C4 120°; C2-C3-C4-C5 43°; C3-C4-C5-C6 60°; C4-C5-C6-C7 -129°; C4-C5-C8-C9 83°	1.5
3	C1-C2-C3-C4 135°; C2-C3-C4-C5 -64°; C3-C4-C5-C6 168°; C4-C5-C6-C7 123°; C4-C5-C8-C9 90°	4.1
4	C1-C2-C3-C4 128°; C2-C3-C4-C5 -88°; C3-C4-C5-C6 61°; C4-C5-C6-C7 -132°; C4-C5-C8-C9 -163°	5.9

C=C[C@H](C[C@@H](C=C)[S@](C)=O)OC(F)(F)F

conformer	shape	relative energy (kJ/mol)
1	C1-C2-C3-C4 -120°; C2-C3-C4-C5 64°; C3-C4-C5-C6 67°; C4-C5-C6-C7 -125°; C4-C5-S8-C9 164°	0.0
2	C1-C2-C3-C4 -118°; C2-C3-C4-C5 65°; C3-C4-C5-C6 66°; C4-C5-C6-C7 -127°; C4-C5-S8-C9 165°	0.2
3	C1-C2-C3-C4 -115°; C2-C3-C4-C5 173°; C3-C4-C5-C6 155°; C4-C5-C6-C7 33°; C4-C5-S8-C9 166°	2.2
4	C1-C2-C3-C4 -116°; C2-C3-C4-C5 175°; C3-C4-C5-C6 77°; C4-C5-C6-C7 -135°; C4-C5-S8-C9 163°	2.7
5	C1-C2-C3-C4 -114°; C2-C3-C4-C5 66°; C3-C4-C5-C6 69°; C4-C5-C6-C7 -152°; C4-C5-S8-C9 -75°	5.5

C=C[C@H](C[C@@H](C=C)[S@@](C)=O)OC(F)(F)F

conformer	shape	relative energy (kJ/mol)
1	C1-C2-C3-C4 -119°; C2-C3-C4-C5 64°; C3-C4-C5-C6 64°; C4-C5-C6-C7 -123°; C4-C5-S8-C9 179°	0.0
2	C1-C2-C3-C4 -117°; C2-C3-C4-C5 65°; C3-C4-C5-C6 63°; C4-C5-C6-C7 -123°; C4-C5-S8-C9 179°	0.5
3	C1-C2-C3-C4 -118°; C2-C3-C4-C5 66°; C3-C4-C5-C6 76°; C4-C5-C6-C7 7°; C4-C5-S8-C9 -60°	1.3
4	C1-C2-C3-C4 -116°; C2-C3-C4-C5 178°; C3-C4-C5-C6 83°; C4-C5-C6-C7 -152°; C4-C5-S8-C9 -67°	1.7
5	C1-C2-C3-C4 114°; C2-C3-C4-C5 59°; C3-C4-C5-C6 58°; C4-C5-C6-C7 -124°; C4-C5-S8-C9 179°	3.7